# Geometry (calculated, gas phase, Å, at the energy minimum)

20
C5H10N2O3
H -1.8753 2.7092 -0.6326
H 1.4175 -0.7667 1.6998
H 0.7499 -2.2751 2.2874
C 0.5360 -0.6829 -0.6716
N 0.8011 -1.5541 1.5915
C -0.8900 1.0990 0.4955
H -1.5862 -0.4586 -0.7891
H -0.6571 0.8063 -1.5941
C -0.7201 0.1979 -0.6902
H 1.5958 1.0574 -0.6663
H 2.5102 -0.3051 -0.7763
N 1.6948 0.1055 -0.3412
H -0.9304 0.6258 1.4699
O 0.6748 -1.3004 -1.9332
H 0.2410 -2.1615 -1.8487
O -0.1093 2.3025 0.4787
O -0.2338 -2.8405 0.0263
C 0.3449 -1.8168 0.3542
H -2.0332 2.8545 1.1924
C -1.5305 2.4037 0.3474

Structure: NC(=O)[C@@](N)(O)C[C@@H]1CO1

20
C5H10N2O3
C 0.2242 -0.6281 -1.6906
N -1.1931 -0.6417 0.9578
H 0.1427 -0.1478 2.7252
C -0.5677 0.5271 0.3937
C -0.0640 1.4529 1.5151
H 0.9879 -1.9366 -3.2937
H 1.9554 -1.9840 -1.7325
O -0.0390 2.6613 1.3431
H -2.1375 -0.4106 1.2383
H -0.4313 -0.0875 -2.3610
C 0.6420 0.1074 -0.4528
H -1.2592 2.2102 -0.1886
H 1.1769 1.0135 -0.7425
N 0.3805 0.8228 2.6159
C 1.0373 -1.7104 -2.2371
O -1.4623 1.2851 -0.3934
H 1.3106 -0.5163 0.1414
O -0.1572 -2.0038 -1.5068
H -1.2394 -1.3853 0.2735
H 0.6934 1.3718 3.3950

Structure: NC(=O)[C@@](N)(O)C[C@H]1CO1

18
C3H10N2O2Si
C -0.2823 -0.2376 0.3275
H 0.8892 1.3245 -0.6052
N -1.2699 1.6380 1.5299
N 0.6572 -0.2725 1.4214
O -2.6115 0.3037 0.2711
H -0.4155 0.6957 -1.6012
C 0.3709 0.4102 -0.8982
H 2.4352 -1.4341 -0.8488
H -1.6825 -1.4233 -0.2217
H 1.5315 -0.6737 1.1069
C -1.5154 0.5902 0.7250
H 0.2975 -0.8873 2.1419
H -2.0338 2.2198 1.8197
Si 1.5415 -0.7483 -1.8073
H -0.3642 1.7146 1.9567
O -0.7451 -1.5321 -0.0019
H 2.3792 0.0639 -2.7132
H 0.8183 -1.7517 -2.6027

Structure: NC(=O)[C@@](N)(O)C[SiH3]

18
C4H7F3N2O2
C -0.2462 0.7807 1.4642
H -1.5729 0.3079 -0.1934
C 0.4489 -0.0380 -0.8470
H -0.5788 1.7542 -0.3727
N -1.2563 0.5031 2.3140
C -0.5858 0.7247 -0.0116
H -2.1255 0.1291 1.9867
H 0.1561 1.0509 -2.4984
H -1.0568 0.4948 3.2982
H 0.7645 -0.4283 -2.7924
O 1.7508 0.4232 -0.6112
F 0.8122 -1.7602 0.7445
F 1.1748 -2.2464 -1.3238
F -0.8436 -2.0321 -0.5991
O 0.8669 1.0997 1.8562
H 1.8034 0.6985 0.3213
C 0.3969 -1.5396 -0.5053
N 0.0914 0.0777 -2.2302

Structure: NC(=O)C[C@@](N)(O)C(F)(F)F

15
C3H7FN2O2
C 1.2231 0.4797 -0.5698
C -0.7418 -0.1733 0.8296
H 0.8059 0.3590 1.7654
H -2.1625 -0.9857 1.9552
O 1.8975 0.8717 0.3728
H -2.5228 -0.9605 0.3514
C 0.1133 -0.5294 -0.3810
F -1.2828 1.1032 0.5186
N -1.7855 -1.1097 1.0250
N 1.4549 0.8893 -1.8339
H -0.5240 -0.6028 -1.2604
H 2.1642 1.5841 -1.9834
O -0.0363 -0.0760 1.9876
H 0.5634 -1.5030 -0.1953
H 0.8333 0.6534 -2.5819

Structure: NC(=O)C[C@@](N)(O)F

25
C9H12N2O2
C -0.8142 -1.0942 -0.6641
C -0.2189 2.5771 1.7337
H -0.5205 0.4808 2.1008
H -0.6974 2.8851 2.6529
H 1.3407 3.8575 -0.9835
N -2.0786 -3.1363 -1.0119
C -0.1253 1.2253 1.4239
C 0.5518 -0.6625 -0.1069
O 1.5390 -0.8238 -1.1107
H -2.1570 -4.1056 -1.2604
H 0.9452 -2.4037 0.8410
H -1.5946 -0.8578 0.0586
H 1.4505 -1.7408 -1.4069
C 0.3064 3.5303 0.8675
H -1.0090 -0.5229 -1.5734
O 0.1476 -3.1995 -1.3245
C 1.0185 1.7699 -0.6215
N 0.8139 -1.4317 1.0945
C -0.8549 -2.5645 -1.0210
H 0.2369 4.5814 1.1092
C 0.9254 3.1226 -0.3082
H -2.8900 -2.6352 -0.7081
C 0.4954 0.8127 0.2446
H 1.6831 -1.1113 1.5031
H 1.5060 1.4473 -1.5285

Structure: NC(=O)C[C@@](N)(O)c1ccccc1